Conformers of CN(C)[C@@H](N)C(=O)OCC=O (calculated, gas phase, atoms numbered as in the SMILES, hydrogens last, ±0.4 kJ/mol)

conformer  shape                                                                                        relative energy (kJ/mol)
1          C1-N2-C4-N5 -68°; N2-C4-N5-H19 81°; N2-C4-C6-O7 -89°; C4-C6-O8-C9 -174°; C6-O8-C9-C10 76°    0.00
2          C1-N2-C4-N5 169°; N2-C4-N5-H19 73°; N2-C4-C6-O7 91°; C4-C6-O8-C9 176°; C6-O8-C9-C10 -75°     5.55
3          C1-N2-C4-N5 71°; N2-C4-N5-H19 88°; N2-C4-C6-O7 -100°; C4-C6-O8-C9 176°; C6-O8-C9-C10 -75°    6.37
4          C1-N2-C4-N5 65°; N2-C4-N5-H19 -150°; N2-C4-C6-O7 -116°; C4-C6-O8-C9 -178°; C6-O8-C9-C10 73°  7.42